Deprotonation enthalpies of CS(=O)CC[N+](C)(C)[O-], computed (isolated molecules, 298.15 K, from a machine-learned potential, ±2 kJ/mol)

ion formed: atom; deprotonation enthalpy (kJ/mol)
CS(=O)[CH-]C[N+](C)(C)[O-]: C; 1502.7
[CH2-]S(=O)CC[N+](C)(C)[O-]: C; 1545.8